## Calculated conformers (isolated molecules, atoms numbered as in the SMILES, hydrogens last, from a machine-learned potential, ±0.4 kJ/mol)

### CC(=O)N/C=C\c1ccccc1

conformer: shape | relative energy (kJ/mol)
- 1: C1-C2-N4-C5 174°; C2-N4-C5-C6 -179°; C5-C6-C7-C8 -42° | 0.0
- 2: C1-C2-N4-C5 179°; C2-N4-C5-C6 -180°; C5-C6-C7-C8 -42° | 0.3
- 3: C1-C2-N4-C5 4°; C2-N4-C5-C6 -180°; C5-C6-C7-C8 -141° | 6.7

### CC[C@@H]1CC[C@H](O)CC1

- 1: C1-C2-C3-C4 -63°; C5-C6-O7-H21 -179°; C2 on C3 equatorial; O7 on C6 axial | 0.0
- 2: C1-C2-C3-C4 -174°; C5-C6-O7-H21 -62°; C2 on C3 equatorial; O7 on C6 axial | 2.4
- 3: C1-C2-C3-C4 62°; C5-C6-O7-H21 -179°; C2 on C3 equatorial; O7 on C6 axial | 3.4
- 4: C1-C2-C3-C4 -72°; C5-C6-O7-H21 175° | 23.2
- 5: C1-C2-C3-C4 -58°; C5-C6-O7-H21 -172° | 23.2

### CO[C@H]1[C@H]2C[C@H](N(C)C)[C@@H]3C[C@H](S)N[C@@H]3[C@H](SC)[C@@H]2[C@]1(O)C=O

- 1: C1-O2-C3-C4 96°; C5-C6-N7-C8 155°; C11-C12-S13-H42 -73°; C15-C16-S17-C18 162°; C19-C20-O21-H50 80°; hydrogen bond O21-H···O2 2.06 Å | 0.0
- 2: C1-O2-C3-C4 177°; C5-C6-N7-C8 -52°; C11-C12-S13-H42 82°; C15-C16-S17-C18 71°; C19-C20-O21-H50 -137°; hydrogen bond O21-H···O23 2.00 Å | 5.4
- 3: C1-O2-C3-C4 95°; C5-C6-N7-C8 155°; C11-C12-S13-H42 85°; C15-C16-S17-C18 162°; C19-C20-O21-H50 80°; hydrogen bond O21-H···O2 2.05 Å | 7.6
- 4: C1-O2-C3-C4 97°; C5-C6-N7-C8 -56°; C11-C12-S13-H42 -73°; C15-C16-S17-C18 67°; C19-C20-O21-H50 76°; hydrogen bond O21-H···O2 2.10 Å | 10.9

### CO[C@H]1[C@H]2C[C@@H](N(C)C)[C@H]3C[C@H](S)N[C@H]3[C@@H](SC)[C@@H]2[C@]1(O)C=O

- 1: C1-O2-C3-C4 92°; C5-C6-N7-C8 -82°; C11-C12-S13-H42 -50°; C15-C16-S17-C18 -98°; C19-C20-O21-H50 75°; hydrogen bond O21-H···O2 2.07 Å | 0.0
- 2: C1-O2-C3-C4 93°; C5-C6-N7-C8 -162°; C11-C12-S13-H42 78°; C15-C16-S17-C18 84°; C19-C20-O21-H50 79°; hydrogen bond O21-H···O2 2.03 Å | 3.0
- 3: C1-O2-C3-C4 92°; C5-C6-N7-C8 166°; C11-C12-S13-H42 -55°; C15-C16-S17-C18 -95°; C19-C20-O21-H50 75°; hydrogen bond O21-H···O2 2.06 Å | 5.6
- 4: C1-O2-C3-C4 166°; C5-C6-N7-C8 -153°; C11-C12-S13-H42 -164°; C15-C16-S17-C18 -58°; C19-C20-O21-H50 58° | 12.6
- 5: C1-O2-C3-C4 166°; C5-C6-N7-C8 -75°; C11-C12-S13-H42 -62°; C15-C16-S17-C18 -62°; C19-C20-O21-H50 58° | 16.0

### CO[C@H]1[C@H]2C[C@@H](N(C)C)[C@@H]3C[C@H](S)N[C@H]3[C@@H](SC)[C@H]2[C@]1(O)C=O

- 1: C1-O2-C3-C4 173°; C5-C6-N7-C8 54°; C11-C12-S13-H42 171°; C15-C16-S17-C18 -88°; C19-C20-O21-H50 46° | 0.0
- 2: C1-O2-C3-C4 171°; C5-C6-N7-C8 55°; C11-C12-S13-H42 -59°; C15-C16-S17-C18 -114°; C19-C20-O21-H50 55° | 14.4
- 3: C1-O2-C3-C4 -175°; C5-C6-N7-C8 53°; C11-C12-S13-H42 60°; C15-C16-S17-C18 -149°; C19-C20-O21-H50 -14° | 16.7
- 4: C1-O2-C3-C4 172°; C5-C6-N7-C8 55°; C11-C12-S13-H42 -65°; C15-C16-S17-C18 -89°; C19-C20-O21-H50 47° | 18.1
- 5: C1-O2-C3-C4 173°; C5-C6-N7-C8 -155°; C11-C12-S13-H42 66°; C15-C16-S17-C18 -88°; C19-C20-O21-H50 47° | 19.0

### NC(=O)c1ccccc1C/C=N\O

- 1: H14-N1-C2-O3 7°; N1-C2-C4-C5 -36°; C8-C9-C10-C11 -91°; C9-C10-C11-N12 95°; C11-N12-O13-H23 178° | 0.0
- 2: H14-N1-C2-O3 -162°; N1-C2-C4-C5 36°; C8-C9-C10-C11 -114°; C9-C10-C11-N12 80°; C11-N12-O13-H23 179° | 3.1
- 3: H14-N1-C2-O3 6°; N1-C2-C4-C5 -38°; C8-C9-C10-C11 111°; C9-C10-C11-N12 -151°; C11-N12-O13-H23 180° | 6.9
- 4: H14-N1-C2-O3 -5°; N1-C2-C4-C5 -136°; C8-C9-C10-C11 52°; C9-C10-C11-N12 71°; C11-N12-O13-H23 -177°; hydrogen bond N1-H···O13 2.00 Å | 7.4